Computed positions (Å), a relaxed molecule. Atoms in no particular order

atom x y z
C1 -0.022 -0.680 0.380
H2 1.699 -0.017 -0.737
H3 -1.444 0.804 -0.306
H4 -3.498 0.616 2.735
C5 0.184 1.815 0.652
H6 0.882 -0.817 -2.998
C7 -0.781 0.637 0.543
H8 0.580 -0.843 1.275
H9 -0.756 -1.487 0.328
F10 -0.143 0.732 -2.297
H11 -3.509 0.761 0.893
C12 -2.943 0.663 1.810
C13 0.929 -0.786 -0.818
C14 0.245 -0.569 -2.151
C15 2.897 -2.324 -0.686
N16 -0.358 3.022 0.352
C17 -1.613 0.594 1.796
H18 0.927 -2.993 -0.921
O19 1.345 1.687 0.996
H20 3.324 -3.316 -0.674
H21 -1.344 3.119 0.210
H22 -1.065 0.488 2.725
H23 3.573 -1.487 -0.571
F24 -0.887 -1.324 -2.246
H25 0.191 3.843 0.531
C26 1.586 -2.137 -0.821

Bonds of each atom but hydrogen, with their lengths:
C1: C7 1.529, H8 1.091, H9 1.092, C13 1.533
C5: C7 1.527, N16 1.357, O19 1.218
C7: C1 1.529, H3 1.090, C5 1.527, C17 1.505
F10: C14 1.365
C12: H4 1.080, H11 1.082, C17 1.332
C13: C1 1.533, H2 1.091, C14 1.514, C26 1.502
C14: H6 1.088, F10 1.365, C13 1.514, F24 1.364
C15: H20 1.080, H23 1.082, C26 1.331
N16: C5 1.357, H21 1.001, H25 1.004
C17: C7 1.505, C12 1.332, H22 1.084
O19: C5 1.218
F24: C14 1.364
C26: C13 1.502, C15 1.331, H18 1.085

Double bonds: C5=O19, C12=C17, C15=C26

SMILES: C=C[C@H](C[C@@H](C=C)C(F)F)C(N)=O

Atoms in the order of the SMILES: C12, C17, C7, C1, C13, C26, C15, C14, F24, F10, C5, N16, O19